Conformers (computed, isolated molecules, atoms numbered as in the SMILES, hydrogens last, ±0.1 kcal/mol)

FC(F)[C@H]1C=C1[C@H]1CO1:

conformer: shape | energy above the lowest (kcal/mol)
- 1: F1-C2-C4-C5 -145°; C5-C6-C7-C8 156° | 0.00
- 2: F1-C2-C4-C5 -30°; C5-C6-C7-C8 150° | 0.08
- 3: F1-C2-C4-C5 77°; C5-C6-C7-C8 143° | 0.68
- 4: F1-C2-C4-C5 -153°; C5-C6-C7-C8 17° | 2.45

FC(F)[C@H]1C=C1[C@@H]1CO1:

- 1: F1-C2-C4-C5 -157°; C5-C6-C7-C8 -158° | 0.00
- 2: F1-C2-C4-C5 -149°; C5-C6-C7-C8 67° | 1.02

FC(F)[C@H]1C=C1Oc1ccccc1:

- 1: F1-C2-C4-C5 -153°; C5-C6-O7-C8 2°; C6-O7-C8-C9 -175° | 0.00
- 2: F1-C2-C4-C5 -38°; C5-C6-O7-C8 3°; C6-O7-C8-C9 -178° | 0.84
- 3: F1-C2-C4-C5 -41°; C5-C6-O7-C8 178°; C6-O7-C8-C9 -50° | 1.17
- 4: F1-C2-C4-C5 82°; C5-C6-O7-C8 -174°; C6-O7-C8-C9 149° | 1.26

F[C@H]1C=C1C1CCC1:

- 1: C3-C4-C5-C6 -5° | 0.00
- 2: C3-C4-C5-C6 -140° | 0.06
- 3: C3-C4-C5-C6 -107° | 0.66
- 4: C3-C4-C5-C6 163° | 0.89